Enthalpies of isomers (calculated, gas phase, 298.15 K)

C14H22ClFN4O3 (±4 kJ/mol):

| isomer | ΔH relative to the lowest isomer listed (kJ/mol) |
| --- | --- |
| Cc1ccc(O[C@@H](F)[C@](CCl)(C[N+](=O)[O-])C(C)(C)C)nc1NN | 191.0 |
| CN(C[C@@H](NCn1cccn1)OC=O)[C@@H]1C[C@@H](F)[C@H](Cl)CCO1 | 0.0 |

C5H9ClO (±0.7 kJ/mol):

| isomer | ΔH relative to the lowest isomer listed (kJ/mol) |
| --- | --- |
| OC[C@@H]1C[C@@H]1CCl | 0.7 |
| OC[C@@H]1C[C@H]1CCl | 0.0 |

C5H8FNO4S (±0.9 kJ/mol):

| isomer | ΔH relative to the lowest isomer listed (kJ/mol) |
| --- | --- |
| CS(=O)(=O)CC(=O)O/N=C/CF | 3.0 |
| CS(=O)(=O)CC(=O)O/N=C\CF | 0.0 |

C9H18BNO2S (±1 kJ/mol):

| isomer | ΔH relative to the lowest isomer listed (kJ/mol) |
| --- | --- |
| C=C[C@@H]1C[C@H](B(O)O)SC[C@@H]1N(C)C | 19.1 |
| C=C[C@@H]1C[C@@H](B(O)O)SC[C@@H]1N(C)C | 15.7 |
| C=C[C@@H]1C[C@H](B(O)O)SC[C@H]1N(C)C | 10.1 |
| C=C[C@@H]1C[C@@H](B(O)O)SC[C@H]1N(C)C | 0.0 |

C16H29BrO2S (±1.3 kJ/mol):

| isomer | ΔH relative to the lowest isomer listed (kJ/mol) |
| --- | --- |
| CC[C@@H]1CC[C@H](Br)[C@@H](CCCC2CC2)C[C@@H]1S(C)(=O)=O | 10.1 |
| CC[C@@H]1CC[C@@H](Br)[C@H](CCCC2CC2)C[C@@H]1S(C)(=O)=O | 6.5 |
| CC[C@@H]1CC[C@@H](Br)[C@@H](CCCC2CC2)C[C@@H]1S(C)(=O)=O | 0.7 |
| CC[C@@H]1CC[C@@H](Br)[C@H](CCCC2CC2)C[C@H]1S(C)(=O)=O | 0.0 |

C9H11NO2 (±0.9 kJ/mol):

| isomer | ΔH relative to the lowest isomer listed (kJ/mol) |
| --- | --- |
| C#CC[C@@H]1NC(=O)[C@@H]1CC(C)=O | 6.0 |
| C#CC[C@@H]1NC(=O)[C@H]1CC(C)=O | 0.0 |

C13H18N4S (±1.2 kJ/mol):

| isomer | ΔH relative to the lowest isomer listed (kJ/mol) |
| --- | --- |
| c1cc(N[C@@H]2C[C@@H]3N[C@H]4SCNCC[C@@]324)ccn1 | 286.8 |
| c1cc(N[C@@H]2C[C@@H]3N[C@@H]4SCNCC[C@]342)ccn1 | 226.1 |
| c1cc(N[C@@H]2C[C@@H]3N[C@H]4SCNCC[C@]324)ccn1 | 0.0 |

C12H11ClO (±3 kJ/mol):

| isomer | ΔH relative to the lowest isomer listed (kJ/mol) |
| --- | --- |
| C=C(/C=C/[C@@H]1CO1)c1ccc(Cl)cc1 | 107.8 |
| C=C/C=C(\Cl)C(=O)Cc1ccccc1 | 0.0 |